Reaction enthalpies from bond strengths (calculated, gas phase, 298.15 K, bond dissociation enthalpies in kJ/mol, ±2 kJ/mol):

CCc1ccc(S)cn1 + N -> NCc1ccc(S)cn1 + C
Broken: C-C in CCc1ccc(S)cn1 326, N-H in N 449
Formed: C-N in NCc1ccc(S)cn1 309, C-H in C 438
ΔH = 775 - 747 = 28 kJ/mol